# Bond strengths (calculated, gas phase, 298.15 K, ±0.6 kcal/mol)

## CCOC(=O)CC(C)(C)C

bond: radicals formed | bond dissociation enthalpy (kcal/mol)
- C-C: [CH3] (methyl radical) + [CH2]OC(=O)CC(C)(C)C | 90.1
- C-O: [CH2]C (ethyl radical) + CC(C)(C)CC([O])=O | 88.7
- C-O: CC[O] + CC(C)(C)C[C]=O | 99.5
- C-C: CCO[C]=O + [CH2]C(C)(C)C | 93.4
- C-C: [CH2]C(=O)OCC + C[C](C)C (tert-butyl radical) | 82.9
- C-C: CCOC(=O)C[C](C)C + [CH3] (methyl radical) | 86.8
- C-H: [CH2]COC(=O)CC(C)(C)C + [H] (hydrogen atom) | 102.7
- C-H: C[CH]OC(=O)CC(C)(C)C + [H] (hydrogen atom) | 97.6
- C-H: CCOC(=O)[CH]C(C)(C)C + [H] (hydrogen atom) | 94.7
- C-H: [CH2]C(C)(C)CC(=O)OCC + [H] (hydrogen atom) | 102.5

## COC(=O)c1ccc2ccc(C#N)cc2n1

- C-O: [CH3] (methyl radical) + N#Cc1ccc2ccc(C([O])=O)nc2c1 | 88.5
- C-O: C[O] (methoxy radical) + N#Cc1ccc2ccc([C]=O)nc2c1 | 101.1
- C-C: CO[C]=O + N#Cc1ccc2cc[c]nc2c1 | 99.3
- C-C: COC(=O)c1ccc2cc[c]cc2n1 + [C]#N | 132.8
- C-H: [CH2]OC(=O)c1ccc2ccc(C#N)cc2n1 + [H] (hydrogen atom) | 99.3
- C-H: COC(=O)c1[c]cc2ccc(C#N)cc2n1 + [H] (hydrogen atom) | 115.3
- C-H: COC(=O)c1c[c]c2ccc(C#N)cc2n1 + [H] (hydrogen atom) | 113.1
- C-H: COC(=O)c1ccc2[c]cc(C#N)cc2n1 + [H] (hydrogen atom) | 113.6
- C-H: COC(=O)c1ccc2c[c]c(C#N)cc2n1 + [H] (hydrogen atom) | 114.9
- C-H: COC(=O)c1ccc2ccc(C#N)[c]c2n1 + [H] (hydrogen atom) | 117.0

## COC(=O)c1ccc2c(C(C)=O)c[nH]c2c1

- C-O: [CH3] (methyl radical) + CC(=O)c1c[nH]c2cc(C([O])=O)ccc12 | 87.2
- C-O: C[O] (methoxy radical) + CC(=O)c1c[nH]c2cc([C]=O)ccc12 | 100.5
- C-C: CO[C]=O + CC(=O)c1c[nH]c2c[c]ccc12 | 108.9
- C-C: COC(=O)c1ccc2[c]c[nH]c2c1 + C[C]=O (acetyl radical) | 107.6
- C-C: COC(=O)c1ccc2c([C]=O)c[nH]c2c1 + [CH3] (methyl radical) | 84.5
- C-H: [CH2]OC(=O)c1ccc2c(C(C)=O)c[nH]c2c1 + [H] (hydrogen atom) | 99.1
- C-H: COC(=O)c1[c]cc2c(C(C)=O)c[nH]c2c1 + [H] (hydrogen atom) | 113.9
- C-H: COC(=O)c1c[c]c2c(C(C)=O)c[nH]c2c1 + [H] (hydrogen atom) | 113.4
- C-H: [CH2]C(=O)c1c[nH]c2cc(C(=O)OC)ccc12 + [H] (hydrogen atom) | 96.7
- C-H: COC(=O)c1ccc2c(C(C)=O)[c][nH]c2c1 + [H] (hydrogen atom) | 118.8
- N-H: COC(=O)c1ccc2c(c1)[N]C=C2C(C)=O + [H] (hydrogen atom) | 95.0
- C-H: COC(=O)c1[c]c2[nH]cc(C(C)=O)c2cc1 + [H] (hydrogen atom) | 114.9

## CS(=O)(=O)c1ccnc(S)c1

- C-S: [CH3] (methyl radical) + O=[S](=O)c1ccnc(S)c1 | 72.3
- C-S: C[S](=O)=O + Sc1c[c]ccn1 | 80.0
- C-S: CS(=O)(=O)c1c[c]ncc1 + [SH] (sulfanyl radical) | 85.3
- C-H: [CH2]S(=O)(=O)c1ccnc(S)c1 + [H] (hydrogen atom) | 104.6
- C-H: CS(=O)(=O)c1[c]cnc(S)c1 + [H] (hydrogen atom) | 115.8
- C-H: CS(=O)(=O)c1c[c]nc(S)c1 + [H] (hydrogen atom) | 108.4
- S-H: CS(=O)(=O)c1ccnc([S])c1 + [H] (hydrogen atom) | 87.2
- C-H: CS(=O)(=O)c1[c]c(S)ncc1 + [H] (hydrogen atom) | 115.0